Conformers (computed, isolated molecules, atoms numbered as in the SMILES, hydrogens last, ±0.004 eV)

**O=C(NC1Oc2nonc2O1)c1ccncn1**

conformer: shape | energy above the lowest (eV)
1: O1-C2-N3-C4 -1°; C2-N3-C4-O5 122°; O1-C2-C12-C13 -1° | 0.000
2: O1-C2-N3-C4 0°; C2-N3-C4-O5 -61°; O1-C2-C12-C13 -1° | 0.039

**C=CN1C[C@H](CC)CC1=O**

1: C1-C2-N3-C4 0°; C4-C5-C6-C7 177° | 0.000
2: C1-C2-N3-C4 0°; C4-C5-C6-C7 61° | 0.001
3: C1-C2-N3-C4 0°; C4-C5-C6-C7 -58° | 0.018
4: C1-C2-N3-C4 0°; C4-C5-C6-C7 71° | 0.019
5: C1-C2-N3-C4 0°; C4-C5-C6-C7 176° | 0.020

**CC(=O)COC(=O)CF**

1: C1-C2-C4-O5 175°; C2-C4-O5-C6 -72°; C4-O5-C6-O7 -9°; O5-C6-C8-F9 172° | 0.000
2: C1-C2-C4-O5 -176°; C2-C4-O5-C6 72°; C4-O5-C6-O7 6°; O5-C6-C8-F9 -10° | 0.015
3: C1-C2-C4-O5 -2°; C2-C4-O5-C6 -80°; C4-O5-C6-O7 3°; O5-C6-C8-F9 -175° | 0.041
4: C1-C2-C4-O5 -12°; C2-C4-O5-C6 172°; C4-O5-C6-O7 0°; O5-C6-C8-F9 1° | 0.057

**CC(=O)C/C=C/C=C\Br**

1: C1-C2-C4-C5 -166°; C2-C4-C5-C6 129°; C5-C6-C7-C8 179° | 0.000
2: C1-C2-C4-C5 -87°; C2-C4-C5-C6 114°; C5-C6-C7-C8 -180° | 0.001
3: C1-C2-C4-C5 -72°; C2-C4-C5-C6 -111°; C5-C6-C7-C8 178° | 0.045
4: C1-C2-C4-C5 -78°; C2-C4-C5-C6 -15°; C5-C6-C7-C8 -178° | 0.055
5: C1-C2-C4-C5 73°; C2-C4-C5-C6 -118°; C5-C6-C7-C8 -42° | 0.173